Calculated positions (Å) and forces (eV/Å, ±0.009), one bond to hydrogen stretched or pressed. Atoms in the order of the SMILES, hydrogens last

molecule	bond	relaxed length (Å)	length (Å)	force on H, away from its neighbour (eV/Å)	energy above the relaxed shape (eV)
COc1ccc(CSC(=O)C[S@@](C)=O)cc1	C11–H25	1.089	0.958	6.443	0.370

COc1ccc(CSC(=O)C[S@@](C)=O)cc1

atom x y z Fx Fy Fz
C1 -2.773 -2.846 1.951 0.000 -0.007 0.000
O2 -2.509 -2.698 0.568 0.005 0.031 0.007
C3 -2.061 -1.484 0.155 -0.012 -0.051 -0.006
C4 -1.836 -0.399 0.994 0.001 0.034 0.008
C5 -1.373 0.803 0.455 -0.005 -0.020 -0.040
C6 -1.133 0.937 -0.907 -0.010 -0.026 0.024
C7 -0.592 2.213 -1.477 0.006 0.049 0.006
S8 1.179 2.071 -1.869 -0.026 0.004 0.003
C9 1.831 2.213 -0.234 -0.025 -0.094 -0.082
O10 1.176 2.546 0.726 0.006 0.018 0.031
C11 3.275 1.814 -0.127 -3.238 -4.403 -2.896
S12 3.452 0.338 0.945 -0.039 -0.064 -0.034
C13 2.361 -0.746 0.015 0.015 -0.009 0.021
O14 4.830 -0.144 0.707 0.006 0.010 0.004
C15 -1.366 -0.167 -1.736 -0.005 -0.009 0.021
C16 -1.825 -1.363 -1.218 0.013 0.033 -0.009
H17 -1.868 -2.695 2.543 -0.006 -0.001 -0.004
H18 -3.124 -3.864 2.080 0.003 0.004 0.005
H19 -3.545 -2.149 2.282 0.006 -0.004 -0.005
H20 -2.013 -0.466 2.056 0.000 -0.002 0.002
H21 -1.184 1.640 1.111 0.003 0.011 0.013
H22 -1.068 2.469 -2.422 -0.003 0.001 -0.001
H23 -0.704 3.045 -0.785 0.001 -0.026 -0.017
H24 3.730 1.560 -1.084 -0.062 -0.069 -0.022
H25 3.778 2.500 0.313 3.379 4.602 2.986
H26 2.476 -1.726 0.472 -0.006 -0.012 0.004
H27 2.680 -0.777 -1.025 0.001 0.004 -0.005
H28 1.328 -0.412 0.103 -0.012 0.007 0.000
H29 -1.181 -0.087 -2.799 0.003 0.002 -0.007
H30 -2.011 -2.217 -1.853 -0.003 -0.012 -0.003